# Electron affinities of radicals (calculated, gas phase, 298.15 K, machine-learned potential, ±0.03 eV)

radical: anion, electron affinity (eV)
COC(=O)C(=O)[CH]c1ccc(Cl)cc1: COC(=O)C(=O)[CH-]c1ccc(Cl)cc1, 2.643